Computed positions (Å) and forces (eV/Å, ±0.009), distorted molecules. Atoms in the order of the SMILES, hydrogens last

C/N=C(\CCC(=O)O)NC(C)=O

Energy above the relaxed shape: 3.18 eV

C1: at (0.13, -0.69, 3.02); force (2.50, -5.75, -4.80)
N2: at (-0.25, 0.25, 2.09); force (-3.00, 2.02, -6.62)
C3: at (-0.51, -0.04, 0.74); force (2.64, -0.40, 5.76)
C4: at (-0.11, -1.33, 0.14); force (-2.60, -0.73, -2.33)
C5: at (0.85, -1.21, -1.06); force (3.11, -0.84, 3.82)
C6: at (2.34, -0.84, -0.49); force (-6.85, -1.21, -5.09)
O7: at (2.59, -0.91, 0.61); force (2.39, -0.35, 6.96)
O8: at (3.07, -0.44, -1.45); force (3.67, 1.44, -1.75)
N9: at (-0.92, 1.01, -0.05); force (0.85, 4.87, 6.26)
C10: at (-1.64, 1.06, -1.14); force (1.73, -0.75, -0.69)
C11: at (-2.00, 2.34, -1.61); force (-4.87, 3.82, 0.38)
O12: at (-1.70, 0.08, -1.80); force (-1.56, -3.29, -2.83)
H13: at (-0.45, -1.65, 3.01); force (-0.24, 0.98, 0.49)
H14: at (1.16, -1.16, 2.67); force (-1.33, 0.95, 0.81)
H15: at (0.29, -0.29, 3.90); force (0.35, 1.79, 4.49)
H16: at (0.24, -2.02, 0.93); force (-0.24, 0.27, -0.67)
H17: at (-1.10, -1.67, -0.42); force (1.78, -0.03, 1.50)
H18: at (0.96, -2.14, -1.56); force (-0.07, -0.82, -0.37)
H19: at (0.61, -0.50, -1.74); force (-1.02, 2.03, -1.87)
H20: at (3.95, -0.20, -1.05); force (-0.88, -0.22, -0.69)
H21: at (-1.01, 1.93, 0.59); force (0.50, -2.85, -1.69)
H22: at (-1.22, 2.96, -1.99); force (0.74, 0.09, -0.13)
H23: at (-2.80, 2.22, -2.41); force (1.18, 0.20, 1.02)
H24: at (-2.54, 2.97, -0.73); force (1.22, -1.22, -1.95)

C=C/C=C/[C@H]1C[C@H]1c1cccs1

Energy above the relaxed shape: 1.54 eV

C1: at (-0.65, -2.76, 3.50); force (1.15, 3.49, -2.43)
C2: at (-0.33, -1.71, 2.67); force (-0.17, -1.72, 0.94)
C3: at (-1.16, -1.21, 1.65); force (0.49, 2.85, -2.67)
C4: at (-0.84, -0.19, 0.74); force (3.25, -1.38, 4.19)
C5: at (-1.67, 0.35, -0.32); force (-0.27, -2.41, 1.36)
C6: at (-1.53, 1.77, -0.68); force (-0.08, 1.08, 1.08)
C7: at (-0.94, 0.73, -1.55); force (0.86, 0.72, -2.22)
C8: at (0.54, 0.72, -1.78); force (-2.46, 0.06, 0.60)
C9: at (1.44, 1.72, -1.72); force (1.06, 2.27, 1.03)
C10: at (2.79, 1.27, -1.92); force (-2.63, -1.50, -0.20)
C11: at (2.79, -0.11, -2.17); force (-2.05, 4.71, 1.06)
S12: at (1.24, -0.73, -2.16); force (0.30, -2.27, -0.30)
H13: at (-1.56, -3.21, 3.44); force (-2.65, -1.28, -0.26)
H14: at (-0.03, -3.03, 4.26); force (1.80, -0.84, 1.88)
H15: at (0.64, -1.27, 2.71); force (0.82, 0.32, 0.39)
H16: at (-2.12, -1.59, 1.55); force (-1.87, -1.04, -0.05)
H17: at (0.27, 0.22, 1.00); force (-2.68, -0.50, -1.25)
H18: at (-2.61, -0.23, -0.40); force (0.59, 0.87, -0.30)
H19: at (-2.41, 2.27, -0.94); force (-0.84, 0.53, -0.61)
H20: at (-0.92, 2.35, 0.01); force (0.14, -0.28, -0.53)
H21: at (-1.49, 0.49, -2.45); force (-0.07, 0.25, -0.02)
H22: at (1.14, 2.77, -1.41); force (0.51, -1.39, -0.58)
H23: at (3.60, 1.95, -1.90); force (1.12, 0.32, -0.03)
H24: at (3.62, -0.57, -2.40); force (3.68, -2.86, -1.09)

N#CC/C=N/C(=O)COC(F)(F)F

Energy above the relaxed shape: 4.39 eV

N1: at (-2.83, -1.02, 3.63); force (-1.21, 5.86, -7.67)
C2: at (-2.97, -0.27, 2.59); force (1.24, -6.55, 7.00)
C3: at (-2.92, 0.30, 1.20); force (0.09, -0.82, 2.16)
C4: at (-1.49, 0.60, 0.93); force (-4.73, -6.04, -12.69)
N5: at (-1.15, 0.24, -0.40); force (0.32, 0.67, 5.19)
C6: at (0.24, 0.55, -0.77); force (-6.38, 12.56, 6.73)
O7: at (0.58, 1.76, -0.60); force (-0.05, -3.41, -0.15)
C8: at (0.78, -0.30, -1.56); force (6.65, -9.27, -5.28)
O9: at (2.14, -0.05, -1.91); force (1.85, 1.50, -0.98)
C10: at (3.19, -0.46, -1.12); force (-4.44, 0.29, 2.70)
F11: at (2.87, -0.12, 0.25); force (0.67, -0.90, -2.24)
F12: at (3.28, -1.78, -1.16); force (0.51, -0.12, 0.22)
F13: at (4.27, 0.11, -1.41); force (1.30, 0.56, -0.79)
H14: at (-3.37, 1.23, 1.40); force (-1.04, 1.22, -0.68)
H15: at (-3.47, -0.37, 0.48); force (0.86, 0.93, 0.59)
H16: at (-0.89, 1.01, 1.50); force (5.74, 3.95, 5.76)
H17: at (0.25, -0.40, -2.53); force (0.15, -0.34, 0.94)
H18: at (0.95, -1.24, -0.98); force (-1.54, -0.09, -0.79)

COCC(=O)O[C@H](C)CO

Energy above the relaxed shape: 3.43 eV

C1: at (-0.03, 2.07, 2.66); force (3.10, 1.55, 9.54)
O2: at (-0.71, 0.95, 2.84); force (-2.83, -3.25, -0.51)
C3: at (-0.19, -0.13, 2.09); force (0.91, 0.48, 0.94)
C4: at (-0.57, 0.15, 0.60); force (4.25, -5.76, 3.32)
O5: at (-1.26, 0.97, 0.24); force (-4.26, 5.61, -2.26)
O6: at (-0.08, -0.83, -0.14); force (1.20, -0.61, 0.39)
C7: at (-0.28, -0.87, -1.57); force (1.99, 2.49, 2.17)
C8: at (-0.35, -2.24, -1.81); force (3.50, -5.17, -5.77)
C9: at (1.00, -0.16, -2.23); force (-3.39, 2.50, 1.76)
O10: at (0.98, 1.26, -1.63); force (3.42, -2.58, -1.35)
H11: at (0.96, 1.81, 3.16); force (-0.01, 0.73, -1.20)
H12: at (0.13, 2.53, 1.83); force (0.31, 2.19, -5.62)
H13: at (-0.32, 2.86, 3.49); force (-0.25, -1.37, -1.95)
H14: at (1.00, -0.21, 2.35); force (-2.55, 0.02, -1.07)
H15: at (-0.72, -1.03, 2.49); force (0.66, 0.64, -0.72)
H16: at (-1.24, -0.45, -1.66); force (-0.46, 1.29, -1.12)
H17: at (-1.04, -2.93, -1.37); force (-1.22, 0.24, 0.17)
H18: at (0.64, -2.75, -1.59); force (-0.87, 0.74, 0.10)
H19: at (-0.28, -2.37, -3.08); force (-0.86, 0.05, 3.35)
H20: at (2.00, -0.59, -2.03); force (-0.99, 0.21, 0.09)
H21: at (0.73, -0.06, -3.27); force (0.56, -0.08, -0.42)
H22: at (0.13, 1.58, -1.44); force (-2.20, 0.09, 0.15)

O=[N+]([O-])c1ccc(/C=C\B(O)O)cc1

Energy above the relaxed shape: 0.39 eV

O1: at (-2.36, -1.70, 3.61); force (-0.26, -0.19, 0.85)
N2: at (-2.09, -0.58, 3.22); force (0.53, -0.36, -2.16)
O3: at (-2.62, 0.46, 3.53); force (-0.39, 0.54, 0.85)
C4: at (-1.12, -0.51, 2.10); force (0.22, -0.41, 0.29)
C5: at (-0.81, 0.71, 1.52); force (0.22, -0.08, 0.30)
C6: at (0.13, 0.77, 0.52); force (0.11, -3.31, 0.38)
C7: at (0.80, -0.41, 0.05); force (-2.46, 0.53, 1.70)
C8: at (1.75, -0.40, -1.01); force (1.82, 0.08, -1.46)
C9: at (1.71, 0.31, -2.17); force (2.00, -1.36, 0.98)
B10: at (0.60, 1.17, -2.70); force (-2.47, 0.62, -0.51)
O11: at (0.90, 2.05, -3.68); force (0.27, 0.88, -0.75)
O12: at (-0.76, 1.09, -2.39); force (0.81, -0.49, 0.46)
C13: at (0.43, -1.62, 0.66); force (0.71, -0.57, -0.07)
C14: at (-0.52, -1.70, 1.68); force (-0.16, 0.63, -0.05)
H15: at (-1.24, 1.62, 1.91); force (-0.21, -0.03, 0.02)
H16: at (0.39, 1.66, 0.11); force (0.70, 2.54, -1.08)
H17: at (2.63, -1.05, -0.82); force (-0.51, 0.37, -0.28)
H18: at (2.61, 0.24, -2.82); force (-0.84, -0.02, 0.59)
H19: at (0.16, 2.56, -4.01); force (0.25, -0.36, 0.27)
H20: at (-0.91, 0.42, -1.71); force (-0.12, 0.33, -0.28)
H21: at (0.94, -2.55, 0.35); force (-0.33, 0.49, 0.04)
H22: at (-0.79, -2.65, 2.14); force (0.09, 0.18, -0.07)

COC[C@H](F)c1ccccc1

Energy above the relaxed shape: 7.84 eV

C1: at (3.72, 1.13, -0.07); force (2.81, -1.56, -5.82)
O2: at (2.86, 0.34, -1.00); force (-2.00, 1.88, 3.30)
C3: at (1.47, 0.48, -0.37); force (6.67, -0.31, 5.30)
C4: at (0.52, -0.15, -1.06); force (-4.99, -5.01, -3.75)
F5: at (0.25, 0.35, -2.25); force (-0.09, 2.59, -3.43)
C6: at (-0.83, -0.41, -0.52); force (-2.65, -2.63, 4.19)
C7: at (-1.89, 0.55, -0.69); force (-0.50, -7.32, 7.41)
C8: at (-2.98, 0.43, 0.24); force (3.50, -6.19, 0.27)
C9: at (-3.38, -0.73, 1.16); force (24.89, 2.80, -14.78)
C10: at (-2.29, -1.53, 1.34); force (1.58, -3.71, -1.20)
C11: at (-1.14, -1.63, 0.40); force (0.90, 4.56, 0.36)
H12: at (4.73, 1.14, -0.66); force (-1.43, -0.56, 1.35)
H13: at (3.57, 2.14, -0.06); force (-1.61, 2.71, -0.17)
H14: at (3.88, 0.85, 0.90); force (-0.12, -1.78, 2.40)
H15: at (1.21, 1.43, -0.11); force (0.00, 2.81, 0.40)
H16: at (1.50, -0.14, 0.63); force (0.18, 1.25, -1.49)
H17: at (0.93, -1.06, -1.33); force (0.85, -2.48, -0.08)
H18: at (-1.75, 1.23, -1.32); force (0.53, 5.58, -4.54)
H19: at (-3.72, 1.00, 0.07); force (-5.58, 4.97, -1.13)
H20: at (-4.08, -0.68, 1.54); force (-21.48, 1.20, 12.25)
H21: at (-2.35, -2.38, 2.05); force (0.08, 0.73, -0.49)
H22: at (-0.23, -2.25, 0.66); force (-1.54, 0.47, -0.34)

CC[C@H]1C=COC1

Energy above the relaxed shape: 0.43 eV

C1: at (0.47, 1.76, -1.29); force (-0.39, 1.14, 2.00)
C2: at (-0.58, 0.89, -0.58); force (1.15, -0.65, -0.58)
C3: at (-0.06, -0.53, -0.31); force (1.27, -0.37, -0.25)
C4: at (1.10, -0.57, 0.74); force (1.03, 1.84, -4.74)
C5: at (0.69, -1.05, 1.82); force (-3.45, -1.46, 2.94)
O6: at (-0.69, -1.43, 1.82); force (1.63, 0.17, 0.10)
C7: at (-1.04, -1.44, 0.45); force (-1.80, 0.70, -0.71)
H8: at (0.81, 1.35, -2.22); force (0.20, -0.35, -0.40)
H9: at (1.33, 1.93, -0.58); force (-0.51, -0.23, -0.83)
H10: at (0.03, 2.76, -1.47); force (0.31, -0.44, -0.09)
H11: at (-1.45, 0.84, -1.20); force (-0.62, -0.25, -0.49)
H12: at (-0.92, 1.27, 0.36); force (-0.03, 0.76, 0.75)
H13: at (0.26, -0.95, -1.31); force (-0.36, 0.13, 1.11)
H14: at (2.09, -0.17, 0.55); force (-0.17, -0.10, 0.06)
H15: at (1.11, -1.12, 2.78); force (0.68, -0.23, 1.06)
H16: at (-2.09, -1.06, 0.37); force (0.79, -0.25, 0.09)
H17: at (-1.04, -2.45, 0.06); force (0.25, -0.40, -0.04)

FC(F)(F)c1ccc(Oc2ccccc2)cc1

Energy above the relaxed shape: 8.27 eV

F1: at (-0.12, 5.07, -0.69); force (-1.45, -0.17, 1.39)
C2: at (0.49, 4.22, -1.41); force (6.60, -2.03, -2.19)
F3: at (1.85, 4.74, -1.50); force (-1.58, -0.07, 0.18)
F4: at (0.07, 4.25, -2.65); force (-1.42, 0.63, -1.25)
C5: at (0.82, 2.71, -1.13); force (-8.05, 2.73, 7.31)
C6: at (1.86, 2.01, -1.32); force (-0.44, -4.67, 1.19)
C7: at (1.92, 0.58, -0.95); force (8.16, 5.82, -6.77)
C8: at (1.23, 0.10, -0.09); force (-12.59, -1.47, 8.02)
O9: at (1.11, -1.15, 0.29); force (5.27, 0.02, -0.97)
C10: at (0.04, -1.79, 0.52); force (-2.12, -7.97, 6.28)
C11: at (0.18, -2.73, 1.73); force (0.38, 2.98, -0.94)
C12: at (-0.88, -3.56, 2.17); force (10.86, 1.99, 5.40)
C13: at (-1.80, -3.53, 1.38); force (-15.22, -4.83, -4.63)
C14: at (-2.09, -2.88, 0.23); force (0.06, 0.44, -1.31)
C15: at (-1.05, -2.18, -0.21); force (1.39, 5.69, -3.50)
C16: at (-0.10, 0.89, 0.49); force (4.58, -0.04, -2.47)
C17: at (-0.22, 2.13, 0.08); force (0.16, 3.56, -4.01)
H18: at (2.48, 2.31, -2.00); force (4.30, 1.73, -3.65)
H19: at (2.85, 0.12, -1.26); force (-0.24, -0.57, -0.42)
H20: at (1.06, -2.50, 2.31); force (0.12, -0.37, 0.17)
H21: at (-0.81, -4.07, 3.11); force (-0.08, -0.33, -0.03)
H22: at (-2.74, -4.21, 1.60); force (1.62, 0.99, 0.26)
H23: at (-2.98, -2.79, -0.39); force (0.12, -0.90, 0.87)
H24: at (-1.16, -1.45, -1.02); force (-0.46, -0.54, -0.82)
H25: at (-0.79, 0.41, 1.08); force (-1.15, -1.16, 1.49)
H26: at (-1.09, 2.87, 0.20); force (1.18, -1.46, 0.39)